Conformers, computed (gas phase, atoms numbered as in the SMILES, hydrogens last, from a machine-learned potential, ±0.1 kcal/mol)

**O=C(O)C/C=C(/Cl)C1CC1**

conformer,shape,energy above the lowest (kcal/mol)
1,O1-C2-O3-H11 1°; O1-C2-C4-C5 -108°; C2-C4-C5-C6 110°; C5-C6-C8-C9 -44°,0.00
2,O1-C2-O3-H11 1°; O1-C2-C4-C5 -104°; C2-C4-C5-C6 111°; C5-C6-C8-C9 -118°,0.01
3,O1-C2-O3-H11 1°; O1-C2-C4-C5 13°; C2-C4-C5-C6 -107°; C5-C6-C8-C9 48°,0.17
4,O1-C2-O3-H11 0°; O1-C2-C4-C5 -5°; C2-C4-C5-C6 -139°; C5-C6-C8-C9 -117°,0.51
5,O1-C2-O3-H11 -1°; O1-C2-C4-C5 -18°; C2-C4-C5-C6 77°; C5-C6-C8-C9 64°,1.13

**O=C(O)C/C=C(\Cl)C1CC1**

conformer,shape,energy above the lowest (kcal/mol)
1,O1-C2-O3-H11 0°; O1-C2-C4-C5 -2°; C2-C4-C5-C6 -164°; C5-C6-C8-C9 -97°,0.00
2,O1-C2-O3-H11 0°; O1-C2-C4-C5 -8°; C2-C4-C5-C6 -152°; C5-C6-C8-C9 -95°,0.01
3,O1-C2-O3-H11 0°; O1-C2-C4-C5 130°; C2-C4-C5-C6 -118°; C5-C6-C8-C9 -28°,1.23
4,O1-C2-O3-H11 -1°; O1-C2-C4-C5 76°; C2-C4-C5-C6 121°; C5-C6-C8-C9 -28°,1.43

**N#C[C@H]1C[C@H](N)[C@]23NCNC[C@@]2(B(O)O)SCO[C@@H]3C1**

conformer,shape,energy above the lowest (kcal/mol)
1,C4-C5-N6-H25 38°; C11-C12-B13-O14 -9°; C12-B13-O14-H33 177°; C12-B13-O15-H34 7°; C2 on C3 equatorial; N6 on C5 axial; N8 on C7 axial; C12 on C7 equatorial; O18 on C19 axial; C5 on C7 equatorial; C19 on C7 axial; B13 on C12 axial; S16 on C12 equatorial; C5 on C7 axial; N8 on C7 equatorial; C11 on C12 axial; B13 on C12 equatorial; C20 on C19 equatorial; hydrogen bond N6-H···O18 2.30 Å; hydrogen bond O15-H···N6 1.81 Å,0.00
2,C4-C5-N6-H25 -85°; C11-C12-B13-O14 -56°; C12-B13-O14-H33 179°; C12-B13-O15-H34 0°; C2 on C3 equatorial; N6 on C5 axial; N8 on C7 axial; C12 on C7 equatorial; O18 on C19 axial; C5 on C7 equatorial; C19 on C7 axial; B13 on C12 axial; S16 on C12 equatorial; C5 on C7 axial; N8 on C7 equatorial; C11 on C12 axial; B13 on C12 equatorial; C20 on C19 equatorial; hydrogen bond N6-H···O18 2.23 Å,4.76
3,C4-C5-N6-H25 -146°; C11-C12-B13-O14 -50°; C12-B13-O14-H33 179°; C12-B13-O15-H34 2°; C2 on C3 equatorial; N6 on C5 axial; N8 on C7 axial; C12 on C7 equatorial; O18 on C19 axial; C5 on C7 equatorial; C19 on C7 axial; B13 on C12 axial; S16 on C12 equatorial; C5 on C7 axial; N8 on C7 equatorial; C11 on C12 axial; B13 on C12 equatorial; C20 on C19 equatorial; hydrogen bond N10-H···O14 2.30 Å,5.91
4,C4-C5-N6-H25 -160°; C11-C12-B13-O14 119°; C12-B13-O14-H33 -176°; C12-B13-O15-H34 179°; C2 on C3 equatorial; N6 on C5 axial; N8 on C7 axial; C12 on C7 equatorial; O18 on C19 axial; C5 on C7 equatorial; C19 on C7 axial; B13 on C12 axial; S16 on C12 equatorial; C5 on C7 axial; N8 on C7 equatorial; C11 on C12 axial; B13 on C12 equatorial; C20 on C19 equatorial,10.81

**N#C[C@H]1C[C@H](N)[C@@]23NCNC[C@@]2(B(O)O)SCO[C@H]3C1**

conformer,shape,energy above the lowest (kcal/mol)
1,C4-C5-N6-H25 39°; C11-C12-B13-O14 -95°; C12-B13-O14-H33 178°; C12-B13-O15-H34 11°; hydrogen bond N8-H···O14 2.18 Å,0.00
2,C4-C5-N6-H25 153°; C11-C12-B13-O14 -52°; C12-B13-O14-H33 16°; C12-B13-O15-H34 -174°; hydrogen bond O14-H···N10 1.84 Å,3.27
3,C4-C5-N6-H25 155°; C11-C12-B13-O14 68°; C12-B13-O14-H33 -175°; C12-B13-O15-H34 177°; hydrogen bond N8-H···O15 2.20 Å,5.99